Calculated electron affinities of radicals (gas phase, 298.15 K, machine-learned potential, ±0.5 kcal/mol)

radical	anion	electron affinity (kcal/mol)
C=CC=C[N]CC=C	C=CC=C[N-]CC=C	35.4